Geometry and vibrations, calculated (isolated molecules, Å, at the energy minimum)

**N[C@H](/C=C(/O)C1CCNCC1)C[C@H](CCS(N)(=O)=O)C1CCCC1, C17H33N3O3S**

57
N[C@H](/C=C(/O)C1CCNCC1)C[C@H](CCS(N)(=O)=O)C1CCCC1 C17H33N3O3S
C -1.812 1.202 -0.317
H 0.650 2.891 2.145
H -0.006 -0.082 -3.020
H -1.014 0.316 5.905
C 3.631 0.302 -1.407
H 4.543 -0.103 -1.843
C -1.453 0.165 3.812
C 3.287 1.704 -1.935
H 3.681 1.837 -2.942
H -1.509 -0.425 1.766
H 1.359 2.619 -1.384
C -0.471 0.352 4.960
C -1.857 -1.940 -1.790
H 2.356 -1.460 -1.156
O -1.847 -1.147 -4.279
H -2.102 0.214 0.055
O 0.471 2.057 2.588
H -2.679 -1.254 -1.583
H 3.771 0.334 -0.325
H -2.059 -2.874 -1.268
N 0.496 -0.742 4.942
H 0.264 -2.103 -1.682
H -2.169 0.989 3.791
O -3.266 -3.086 -3.627
C 1.242 0.430 -1.389
H 0.020 -1.957 2.609
C -0.777 0.026 2.435
C -0.850 1.828 0.645
H -0.481 -1.347 -0.297
H 2.359 -0.778 -2.786
C -0.123 0.005 -1.935
H 1.094 -0.676 5.754
H 0.010 1.333 4.880
S -2.059 -2.332 -3.507
H -0.495 2.811 0.341
C -0.497 -1.379 -1.390
H 1.378 1.890 -2.977
C 0.418 -0.943 2.524
H -1.137 -4.270 -4.062
C 2.390 -0.528 -1.720
H -0.177 -2.965 -4.500
H -3.421 2.198 0.471
H 1.185 0.512 -0.300
H -0.883 2.026 -2.056
H -2.059 0.791 -2.397
H -3.649 1.727 -1.076
C -1.233 1.046 -1.727
H 1.009 -0.895 1.606
C 1.741 1.772 -1.953
H -2.010 -0.755 4.001
N -0.801 -3.352 -3.808
H 1.831 0.262 3.616
N -2.968 2.103 -0.429
C -0.418 1.345 1.817
H 2.061 -1.484 3.791
H 3.725 2.486 -1.318
C 1.311 -0.696 3.731

Frequencies (harmonic, cm-1): 17, 22, 24, 30, 32, 45, 60, 78, 83, 97, 106, 143, 149, 166, 190, 195, 210, 247, 254, 258, 263, 280, 296, 308, 331, 353, 370, 388, 407, 421, 434, 449, 463, 468, 482, 495, 505, 531, 536, 575, 620, 628, 646, 662, 682, 724, 765, 777, 793, 816, 832, 836, 839, 852, 874, 877, 895, 902, 905, 915, 919, 940, 959, 961, 978, 1006, 1018, 1034, 1049, 1057, 1066, 1072, 1074, 1086, 1089, 1099, 1110, 1115, 1144, 1158, 1161, 1168, 1174, 1190, 1192, 1207, 1214, 1216, 1226, 1232, 1246, 1259, 1274, 1285, 1293, 1300, 1304, 1323, 1327, 1330, 1330, 1340, 1348, 1351, 1353, 1357, 1361, 1374, 1375, 1383, 1387, 1399, 1406, 1409, 1420, 1436, 1452, 1462, 1472, 1485, 1487, 1490, 1494, 1495, 1500, 1505, 1507, 1520, 1523, 1593, 1646, 1727, 2996, 3003, 3006, 3007, 3021, 3029, 3032, 3033, 3035, 3038, 3039, 3048, 3059, 3065, 3075, 3077, 3078, 3080, 3083, 3085, 3088, 3088, 3097, 3098, 3107, 3112, 3123, 3488, 3534, 3537, 3582, 3649, 3808
Zero-point energy: 318.9 kcal/mol
Entropy at 298.15 K (vibrations below 60 cm^-1 counted as 60): 715.6 J/(mol K)
Rotational constants (GHz): 0.272, 0.130, 0.114

**N[C@H](/C=C(/O)C1CCNCC1)C[C@@H](CCS(N)(=O)=O)C1CCCC1, C17H33N3O3S**

57
N[C@H](/C=C(/O)C1CCNCC1)C[C@@H](CCS(N)(=O)=O)C1CCCC1 C17H33N3O3S
C -2.341 0.482 -1.079
H 3.553 1.073 0.862
C -4.851 0.945 -0.987
C 4.120 -1.612 -2.029
H -3.323 2.320 -1.658
H -6.002 -0.703 -0.656
H 4.609 -1.090 0.759
C 1.889 1.847 -0.160
H -1.536 0.537 -1.811
H 0.497 0.663 -1.287
H -2.161 1.408 2.006
C 4.077 -2.523 -0.780
H -1.906 -2.107 3.480
H 4.347 0.454 -1.379
H 2.570 2.126 -0.968
C 2.805 -0.543 -0.267
H -4.833 1.336 0.038
O 0.243 -1.222 4.368
H -1.941 -1.504 -0.285
H 0.118 -0.471 0.989
H 1.834 2.718 0.503
H 2.653 -0.079 2.624
C 1.900 0.335 1.953
H -3.627 0.950 -2.725
H -2.336 -0.952 2.320
C 3.714 -1.592 0.379
H 1.537 1.252 2.420
H 3.530 -2.040 -2.838
N -1.591 -1.503 2.734
C -1.795 1.136 0.154
H -4.320 -2.272 -0.252
H -0.313 2.144 1.206
O -2.656 1.120 1.224
H 3.299 -3.278 -0.896
O -0.783 0.795 3.361
C -3.532 1.250 -1.680
C -4.077 -1.209 -0.242
H 1.851 -1.026 -0.510
H -5.664 1.436 -1.522
N 0.195 2.629 -1.832
H -4.062 -0.874 0.804
C -0.574 1.677 0.262
C 3.540 -0.256 -1.581
S -0.340 -0.569 3.241
H 5.014 -3.050 -0.614
H 5.135 -1.496 -2.407
H 2.898 0.192 -2.338
C 0.502 1.638 -0.789
H 1.087 -1.701 1.816
N -5.083 -0.498 -1.022
H 0.995 2.756 -2.442
C -2.709 -0.999 -0.877
C 2.559 0.688 0.604
C 0.751 -0.666 1.851
H 0.009 3.526 -1.399
H 3.256 -2.121 1.214
H -2.728 -1.472 -1.861

Frequencies (harmonic, cm-1): 18, 24, 32, 47, 62, 77, 80, 88, 99, 106, 120, 146, 150, 173, 183, 202, 208, 236, 249, 264, 268, 276, 286, 322, 345, 358, 360, 382, 401, 419, 441, 447, 464, 485, 515, 530, 539, 563, 578, 621, 623, 659, 670, 678, 688, 756, 764, 773, 799, 817, 826, 830, 840, 847, 868, 882, 900, 902, 907, 911, 921, 946, 969, 979, 988, 998, 1013, 1023, 1034, 1065, 1070, 1071, 1073, 1100, 1103, 1109, 1112, 1125, 1138, 1152, 1162, 1174, 1177, 1191, 1201, 1202, 1214, 1217, 1229, 1232, 1256, 1268, 1277, 1287, 1291, 1304, 1308, 1315, 1326, 1332, 1334, 1335, 1346, 1350, 1357, 1358, 1370, 1372, 1378, 1388, 1393, 1393, 1399, 1411, 1422, 1436, 1453, 1474, 1474, 1485, 1488, 1489, 1492, 1498, 1501, 1504, 1506, 1518, 1525, 1588, 1646, 1713, 2972, 2987, 2994, 3000, 3008, 3018, 3020, 3029, 3029, 3042, 3050, 3054, 3060, 3065, 3071, 3078, 3080, 3085, 3086, 3089, 3094, 3096, 3097, 3099, 3117, 3145, 3148, 3473, 3489, 3534, 3566, 3625, 3689
Zero-point energy: 319.4 kcal/mol
Entropy at 298.15 K (vibrations below 60 cm^-1 counted as 60): 702.4 J/(mol K)
Rotational constants (GHz): 0.269, 0.155, 0.125

**N[C@H](/C=C(\O)C1CCNCC1)C[C@H](CCS(N)(=O)=O)C1CCCC1, C17H33N3O3S**

57
N[C@H](/C=C(\O)C1CCNCC1)C[C@H](CCS(N)(=O)=O)C1CCCC1 C17H33N3O3S
H 5.301 -2.068 0.800
C -4.056 -2.160 -0.162
H 5.604 -0.931 2.104
S -1.222 3.512 0.540
H -4.779 -2.096 -0.974
O 2.097 1.412 -0.421
O -0.128 3.279 -0.362
H -1.235 1.299 1.173
H 4.338 0.143 -2.516
H 0.014 -0.096 -3.653
H 5.969 -1.414 -1.506
H 4.585 1.293 -1.206
H -3.042 -0.259 -1.660
H 6.436 0.598 0.542
C -4.238 -1.960 2.283
H -0.789 -0.506 0.381
C 3.507 -0.474 -0.617
C -0.249 -0.046 -1.630
C -2.641 -0.071 -0.658
H -4.197 -3.858 1.201
H -5.091 -1.348 2.580
H -3.927 -2.528 3.157
H 3.460 -1.521 -0.931
H -3.676 1.823 -0.556
C -3.134 -1.052 1.740
N -0.676 -0.417 -2.985
H -2.120 1.902 -1.340
H 0.424 3.826 2.000
H -4.504 -0.142 0.385
H 1.317 -1.595 -1.679
C -3.607 -0.770 0.310
C 4.580 0.230 -1.454
O -2.209 4.498 0.243
C -4.623 -2.862 1.090
C 5.304 -1.005 1.058
H -2.187 -1.596 1.715
H -1.546 0.042 -3.224
N -0.586 3.859 2.013
H -1.255 -1.724 -0.784
N 6.326 -0.363 0.238
C -1.222 -0.646 -0.611
H -2.991 -0.158 2.346
H 3.881 0.605 1.204
C 5.954 -0.371 -1.174
H 1.242 1.823 -0.597
C -2.019 1.958 0.806
C 2.148 0.116 -0.846
H 3.178 -0.990 1.458
C -2.651 1.457 -0.497
H -0.241 1.042 -1.499
H -2.745 2.110 1.602
H -0.946 4.733 2.367
H -5.703 -2.985 1.026
C 1.134 -0.566 -1.396
C 3.904 -0.432 0.861
H 6.725 0.154 -1.737
H -3.193 -2.708 -0.545

Frequencies (harmonic, cm-1): 16, 18, 25, 39, 43, 52, 58, 67, 74, 78, 99, 129, 147, 179, 182, 190, 204, 222, 224, 238, 249, 256, 294, 308, 324, 360, 363, 375, 414, 417, 446, 468, 474, 499, 505, 518, 547, 549, 593, 601, 615, 630, 634, 677, 709, 759, 773, 797, 802, 815, 818, 823, 827, 858, 870, 898, 904, 910, 912, 917, 920, 947, 962, 972, 975, 984, 995, 1003, 1023, 1037, 1043, 1054, 1068, 1089, 1105, 1110, 1114, 1126, 1133, 1138, 1154, 1164, 1179, 1184, 1196, 1199, 1216, 1232, 1241, 1258, 1258, 1264, 1279, 1284, 1291, 1297, 1302, 1316, 1323, 1323, 1324, 1331, 1340, 1350, 1362, 1365, 1370, 1371, 1375, 1381, 1392, 1398, 1400, 1403, 1410, 1412, 1450, 1458, 1477, 1491, 1491, 1493, 1495, 1500, 1500, 1502, 1502, 1505, 1526, 1593, 1652, 1729, 2988, 3001, 3007, 3020, 3022, 3027, 3027, 3032, 3037, 3042, 3046, 3049, 3056, 3065, 3075, 3080, 3080, 3087, 3087, 3089, 3090, 3096, 3097, 3102, 3117, 3143, 3172, 3493, 3500, 3536, 3579, 3650, 3738
Zero-point energy: 319.0 kcal/mol
Entropy at 298.15 K (vibrations below 60 cm^-1 counted as 60): 723.9 J/(mol K)
Rotational constants (GHz): 0.254, 0.115, 0.094

**N[C@](/C=N/O)(B(O)O)[C@]12CCS[C@H]1O[C@@H]2COc1nnon1, C9H14BN5O6S**

36
N[C@](/C=N/O)(B(O)O)[C@]12CCS[C@H]1O[C@@H]2COc1nnon1 C9H14BN5O6S
N -2.704 1.371 1.436
H -1.316 -2.365 0.541
H -4.113 2.051 2.446
H -1.324 -0.483 -1.323
O -0.053 2.328 -1.426
C -0.991 -1.720 1.359
C 1.087 -0.486 1.964
S 0.583 -1.316 3.457
N 2.296 0.696 -3.451
H -0.854 1.878 -1.749
O -3.169 1.980 2.607
H 0.377 -3.265 2.075
C 1.158 -1.328 0.061
C 1.786 -0.634 -1.120
H -2.575 0.071 -0.396
H 2.040 0.400 -0.898
H 2.699 -1.154 -1.409
O 0.972 0.989 -5.105
O 0.827 -0.699 -2.194
O 2.055 -1.230 1.179
H -1.048 -3.040 3.103
C 1.110 0.029 -3.260
H 1.674 3.024 0.146
O 1.243 2.267 0.550
H -0.867 1.551 2.339
C -0.326 -2.532 2.468
H 1.442 0.517 2.182
N 2.206 1.275 -4.566
C -1.441 1.224 1.475
N 0.279 0.186 -4.248
C 0.007 -0.665 0.860
C -0.711 0.595 0.319
B 0.227 1.787 -0.221
H 0.953 -2.370 -0.201
N -1.659 0.289 -0.764
H -1.871 -1.222 1.765

Frequencies (harmonic, cm-1): 26, 36, 46, 59, 68, 87, 105, 110, 130, 140, 181, 185, 196, 226, 251, 267, 280, 297, 333, 344, 351, 360, 401, 401, 410, 435, 455, 495, 525, 544, 555, 562, 621, 648, 653, 708, 752, 759, 766, 780, 798, 835, 837, 846, 879, 891, 934, 940, 955, 964, 974, 998, 1008, 1019, 1028, 1030, 1048, 1056, 1062, 1092, 1110, 1126, 1139, 1183, 1193, 1227, 1232, 1235, 1258, 1274, 1283, 1301, 1310, 1314, 1333, 1364, 1380, 1384, 1432, 1440, 1458, 1480, 1483, 1493, 1532, 1624, 1642, 1689, 3025, 3050, 3068, 3074, 3103, 3130, 3134, 3136, 3140, 3507, 3605, 3620, 3840, 3841
Zero-point energy: 168.6 kcal/mol
Entropy at 298.15 K (vibrations below 60 cm^-1 counted as 60): 621.2 J/(mol K)
Rotational constants (GHz): 0.440, 0.188, 0.157

**N[C@](/C=N/O)(B(O)O)[C@@]12CCS[C@@H]1O[C@@H]2COc1nnon1, C9H14BN5O6S**

36
N[C@](/C=N/O)(B(O)O)[C@@]12CCS[C@@H]1O[C@@H]2COc1nnon1 C9H14BN5O6S
C 1.370 1.013 1.903
C -1.502 1.656 0.396
C 0.618 1.676 -0.925
O 2.418 0.241 1.298
N -1.435 -2.574 0.168
H -1.631 -1.137 -4.015
H 1.145 -1.045 -1.735
O -1.177 -1.322 -3.189
O -0.974 1.639 1.734
O 2.175 -2.944 2.428
N 3.183 -3.013 1.482
C -0.641 -0.541 -0.852
H -2.586 -0.886 0.232
H -2.222 -4.043 0.995
H 1.396 0.890 2.987
H -2.516 1.258 0.363
H -2.005 1.552 -2.077
C -0.333 0.776 -0.122
H 1.609 2.042 1.655
H 1.658 1.433 -0.713
O -2.516 -3.141 0.850
C 0.005 0.630 1.373
N 1.726 -1.654 2.499
H 0.614 3.807 -1.429
C -1.651 -1.345 -0.081
H 0.413 -2.283 -0.981
C 2.451 -1.038 1.615
O -2.022 0.793 -2.674
N 3.353 -1.871 0.991
B -1.318 -0.307 -2.298
N 0.623 -1.294 -0.905
S -1.486 3.245 -0.421
H 0.455 1.506 -1.991
H -0.289 -0.346 1.761
C 0.313 3.144 -0.622
H 0.780 3.485 0.299

Frequencies (harmonic, cm-1): 30, 34, 46, 61, 71, 84, 102, 115, 126, 156, 165, 184, 194, 216, 244, 258, 278, 280, 311, 326, 358, 372, 379, 394, 404, 416, 478, 482, 544, 554, 560, 578, 616, 638, 662, 705, 709, 722, 753, 758, 766, 784, 823, 843, 874, 920, 930, 944, 959, 977, 985, 999, 1002, 1019, 1030, 1035, 1047, 1058, 1064, 1084, 1109, 1119, 1154, 1177, 1188, 1218, 1236, 1256, 1282, 1284, 1292, 1306, 1317, 1326, 1345, 1354, 1361, 1394, 1429, 1443, 1448, 1486, 1493, 1504, 1513, 1641, 1650, 1688, 3052, 3070, 3080, 3083, 3086, 3111, 3125, 3139, 3159, 3494, 3578, 3692, 3839, 3849
Zero-point energy: 168.5 kcal/mol
Entropy at 298.15 K (vibrations below 60 cm^-1 counted as 60): 623.2 J/(mol K)
Rotational constants (GHz): 0.364, 0.226, 0.180

**N[C@H](/C=N/O)CO[C@H]1CCO[C@@H](N)[C@@H]1Cl, C8H16ClN3O3**

31
N[C@H](/C=N/O)CO[C@H]1CCO[C@@H](N)[C@@H]1Cl C8H16ClN3O3
O -3.422 -1.182 -0.332
H -4.774 -1.279 1.848
N 2.800 0.551 1.643
H 1.148 1.403 -0.402
Cl -1.076 -0.098 2.706
C 1.479 0.361 -0.469
H 2.050 0.037 2.092
C 2.820 0.198 0.227
H 3.089 -0.862 0.173
C -1.560 -0.829 1.152
C -1.299 -0.632 -1.324
H 4.484 2.896 -2.615
H -3.343 0.368 1.024
H -0.918 0.920 0.117
C -0.780 -0.167 0.029
H -3.584 -2.399 1.888
H -0.819 -0.065 -2.123
H -3.220 -0.829 -2.306
C 3.912 0.978 -0.433
N -3.779 -1.409 1.964
O 4.811 2.366 -1.885
C -3.071 -0.692 0.960
N 3.652 1.721 -1.432
H 1.549 0.089 -1.525
O 0.577 -0.485 0.222
H -3.064 0.612 -1.291
H -1.296 -1.886 1.203
H 2.571 1.534 1.741
C -2.803 -0.450 -1.376
H 4.917 0.915 -0.023
H -1.052 -1.686 -1.457

Frequencies (harmonic, cm-1): 20, 31, 48, 78, 95, 129, 135, 189, 203, 216, 247, 267, 284, 297, 314, 352, 382, 400, 416, 428, 453, 477, 482, 522, 566, 612, 701, 803, 814, 879, 895, 918, 935, 949, 968, 979, 981, 1008, 1018, 1064, 1114, 1126, 1147, 1160, 1170, 1176, 1195, 1201, 1214, 1218, 1268, 1279, 1282, 1289, 1330, 1339, 1348, 1360, 1387, 1393, 1407, 1409, 1436, 1450, 1456, 1487, 1510, 1512, 1666, 1673, 1705, 2979, 2988, 3006, 3009, 3034, 3049, 3064, 3089, 3103, 3120, 3135, 3483, 3516, 3568, 3607, 3845
Zero-point energy: 162.8 kcal/mol
Entropy at 298.15 K (vibrations below 60 cm^-1 counted as 60): 533.8 J/(mol K)
Rotational constants (GHz): 1.051, 0.234, 0.199